Calculated heats of reaction (gas phase, 298.15 K, machine-learned potential, ±0.7 kcal/mol)

reaction	type	ΔH (kcal/mol)
Nc1ccc(CCCC(F)(F)F)cc1 + ClCl = Nc1ccc(C(Cl)CCC(F)(F)F)cc1 + Cl	chlorination of a saturated carbon	-30.0
Nc1ccc(CCCC(F)(F)F)cc1 + O[N+](=O)[O-] = Nc1ccc(CCCC(F)(F)F)c([N+](=O)[O-])c1 + O	nitration of the aromatic ring with nitric acid	-28.6
Nc1ccc(CCCC(F)(F)F)cc1 + C = CCCCc1ccc(N)cc1 + FC(F)F	exchange of groups with methane	10.9
Nc1ccc(CCCC(F)(F)F)cc1 + C = CCCC(F)(F)F + Cc1ccc(N)cc1	exchange of groups with methane	3.4
Nc1ccc(CCCC=O)cc1 + ClCl = Nc1ccc(CC(Cl)CC=O)cc1 + Cl	chlorination of a saturated carbon	-30.7
Nc1ccc(CCCC=O)cc1 + O[N+](=O)[O-] = Nc1ccc(CCCC=O)cc1[N+](=O)[O-] + O	nitration of the aromatic ring with nitric acid	-32.4
Nc1ccc(CCCC=O)cc1 + CN = CN=CCCCc1ccc(N)cc1 + O	imine formation with methylamine	-3.9
Nc1ccc(CCCC=O)cc1 + C#N = N#CC(O)CCCc1ccc(N)cc1	addition of hydrogen cyanide to the carbonyl group	-12.7
O=C(CCCC1CC1)OO + [H][H] = O=C(O)CCCC1CC1 + O	reduction of the hydroperoxide with hydrogen	-77.7
O=C(CCCC1CC1)OO + C = CC(=O)OO + CCCC1CC1	exchange of groups with methane	3.3
O=C(CCCC1CC1)OO + [H][H] = CC(C)CCCC(=O)OO	opening of the three-membered ring with hydrogen	-36.9
O=C(CCCC1CC1)OO + [H][H] = CCCCCCC(=O)OO	opening of the three-membered ring with hydrogen	-35.1
O=C(CCCF)OO + C = CCCCF + O=COO	exchange of groups with methane	10.9
O=C(CCCF)OO + C = CCC(=O)OO + CCF	exchange of groups with methane	2.4
O=C(CCCF)OO + [H][H] = O=C(O)CCCF + O	reduction of the hydroperoxide with hydrogen	-78.7
O=C(CCCF)OO + CSC = O=C(O)CCCF + CS(C)=O	oxidation of dimethyl sulfide by the hydroperoxide	-48.2